Computed geometry (isolated molecules, Å, at the energy minimum)

24
C8H14OSi
H 1.1186 -0.5649 -2.3666
H 1.7254 -2.8777 -2.1594
C -0.8073 1.6494 0.5859
H 1.5876 0.4530 -0.0013
C 1.1537 -0.0095 0.8869
H 2.2302 -1.8661 0.4315
H 1.6731 0.3874 1.7562
C -0.9405 -0.8325 0.0384
H 0.4883 2.0803 -1.0812
O -2.0557 -0.8314 -0.4246
C 1.2507 -1.5363 0.7771
C -0.3532 0.2625 0.9357
C -1.4056 2.4230 1.4937
H 1.0814 -1.9881 1.7562
H -0.9234 3.1315 -0.9569
H -0.3395 -2.8858 0.0112
H -1.5871 2.0717 2.5002
H -1.0998 1.4689 -1.5271
H -1.7338 3.4234 1.2472
C 0.1050 -1.9075 -0.1786
H -0.5105 -2.2725 -2.8525
H -0.7123 0.0160 1.9420
Si 0.6258 -1.9066 -1.9920
C -0.5710 2.1116 -0.8218
SMILES: C=C(C)[C@@H]1CC[C@H]([SiH3])C1=O

33
C11H20OSi
H 1.1484 -2.0173 0.4733
C 1.0113 1.7420 -0.7847
C 3.0900 0.5707 1.1297
H -2.5386 -1.8486 -0.1281
C -0.0086 -0.6839 1.7544
H -2.2048 0.0595 -2.2881
Si 1.9013 0.1874 -0.2608
C -0.5262 -1.2612 -0.5407
H 3.3421 -1.4659 -1.4080
C -2.4876 1.3144 0.6664
O -0.4358 -1.5416 -1.7141
H 3.8577 1.2717 0.7980
H 2.1041 -0.8329 -2.4926
H 3.5352 0.1393 -2.1129
H 0.5452 -1.0879 2.5999
C -1.8528 -1.0720 0.2154
C 2.8065 -0.5627 -1.7045
H -0.0418 0.4002 1.8790
H 3.5936 -0.3321 1.4789
H 2.5771 1.0193 1.9816
H 1.7271 2.4874 -1.1355
H 0.3136 1.5384 -1.5985
H 0.4438 2.1820 0.0364
H -2.1267 -0.7719 2.3717
H -2.9149 2.2533 0.3420
H -2.1217 1.2659 1.6815
H -3.8036 -0.3348 -1.6963
H -1.4153 -2.3113 1.9061
C 0.6347 -1.0511 0.4080
C -2.9674 0.3552 -1.5676
H -3.3086 1.3622 -1.7980
C -1.4382 -1.2452 1.6739
C -2.4394 0.2716 -0.1660
SMILES: C=C(C)[C@@H]1CC[C@H]([Si](C)(C)C)C1=O

32
C15H15NO
H 3.1979 0.4109 -1.0017
H 1.8075 -1.0427 2.9367
C 2.7921 -1.1201 2.4731
H 3.4173 -1.7483 3.1029
C 2.3636 0.4619 -0.3061
H -2.2151 0.1665 1.4821
H -4.5726 0.3288 0.7699
C 0.4209 -0.6633 0.5434
C 2.6780 -1.6965 1.0928
H 3.8567 -3.4039 1.4644
C 3.2631 -2.8465 0.7532
C 1.1222 1.1286 -0.9027
H 3.2273 -0.1199 2.4546
H 3.1573 -3.2591 -0.2408
O -0.2655 -1.4174 1.1829
H 0.9258 0.6981 -1.8869
C -3.7774 0.5953 0.0892
H 1.7605 -1.5277 -0.8164
N -6.5633 1.2039 -1.9546
H 2.6944 1.0142 0.5755
C -4.0889 1.0292 -1.2013
C -3.0678 1.3769 -2.0833
C -1.4183 0.8487 -0.3914
H -3.3123 1.7187 -3.0785
H -0.9649 1.5663 -2.3684
C 1.8594 -0.9286 0.0965
C 0.0091 0.7422 0.0692
H 0.1228 1.3579 0.9716
H 1.2255 2.2054 -1.0203
C -2.4534 0.5108 0.4869
C -5.4582 1.1245 -1.6174
C -1.7437 1.2849 -1.6751
SMILES: C=C(C)[C@@H]1CC[C@@H](c2ccc(C#N)cc2)C1=O